# Geometry and vibrations (computed, gas phase, Å, at the energy minimum)

## CS(=O)(=O)[C@H]1C(=O)NC(=O)[C@H]1C(=O)O, C6H7NO6S

21
CS(=O)(=O)[C@H]1C(=O)NC(=O)[C@H]1C(=O)O C6H7NO6S
C -2.009 1.327 -0.611
S -1.408 0.807 0.958
O -0.527 1.812 1.482
O -2.516 0.344 1.732
C -0.359 -0.645 0.686
C -0.673 -1.512 -0.527
O -1.741 -1.729 -1.030
N 0.532 -2.070 -0.914
C 1.642 -1.578 -0.253
O 2.771 -1.956 -0.393
C 1.156 -0.429 0.642
C 1.556 0.844 -0.078
O 1.075 1.181 -1.129
O 2.534 1.489 0.549
H -2.629 0.538 -1.022
H -2.601 2.213 -0.387
H -1.168 1.571 -1.253
H -0.612 -1.247 1.562
H 0.598 -2.756 -1.649
H 1.633 -0.475 1.614
H 2.746 2.270 0.020

Frequencies (harmonic, cm-1): 42, 79, 89, 133, 144, 164, 171, 197, 237, 265, 293, 343, 354, 420, 459, 510, 544, 558, 572, 636, 638, 656, 695, 718, 763, 809, 828, 916, 936, 963, 994, 1000, 1100, 1159, 1178, 1194, 1228, 1258, 1267, 1306, 1352, 1355, 1379, 1383, 1432, 1453, 1476, 1803, 1814, 1855, 3067, 3068, 3157, 3173, 3198, 3620, 3761
Zero-point energy: 91.7 kcal/mol
Entropy at 298.15 K (vibrations below 60 cm^-1 counted as 60): 472.4 J/(mol K)
Rotational constants (GHz): 0.925, 0.618, 0.456

## CS(=O)(=O)[C@H]1C(=O)NC(=O)[C@@H]1C(=O)O, C6H7NO6S

21
CS(=O)(=O)[C@H]1C(=O)NC(=O)[C@@H]1C(=O)O C6H7NO6S
C 2.263 -0.106 2.008
S 1.730 -0.338 0.349
O 1.960 -1.695 -0.039
O 2.224 0.734 -0.465
C -0.054 -0.119 0.434
C -0.379 1.345 0.697
O -0.135 1.981 1.686
N -1.018 1.831 -0.433
C -1.238 0.892 -1.409
O -1.827 1.065 -2.450
C -0.655 -0.425 -0.931
C -1.714 -1.529 -0.899
O -1.836 -2.277 0.026
O -2.466 -1.608 -1.997
H 3.349 -0.157 1.973
H 1.926 0.867 2.353
H 1.863 -0.912 2.617
H -0.451 -0.772 1.211
H -1.319 2.789 -0.516
H 0.099 -0.737 -1.659
H -2.321 -0.826 -2.557

Frequencies (harmonic, cm-1): 43, 55, 84, 123, 132, 158, 196, 196, 244, 262, 285, 351, 412, 416, 489, 496, 537, 594, 624, 641, 650, 666, 693, 718, 768, 785, 852, 909, 942, 974, 990, 994, 1105, 1182, 1194, 1207, 1213, 1231, 1279, 1333, 1358, 1371, 1382, 1388, 1418, 1457, 1467, 1792, 1843, 1852, 3060, 3062, 3108, 3170, 3182, 3615, 3617
Zero-point energy: 91.7 kcal/mol
Entropy at 298.15 K (vibrations below 60 cm^-1 counted as 60): 474.5 J/(mol K)
Rotational constants (GHz): 0.936, 0.537, 0.436

## Nc1ccoc1C(=O)O[C@H]1C[C@H]2[C@H]1SC[C@@]2(N)Cl, C11H13ClN2O3S

31
Nc1ccoc1C(=O)O[C@H]1C[C@H]2[C@H]1SC[C@@]2(N)Cl C11H13ClN2O3S
N -0.214 -2.195 -3.957
C 0.742 -2.343 -2.987
C 2.057 -2.883 -3.134
C 2.597 -2.888 -1.889
O 1.746 -2.403 -0.967
C 0.603 -2.065 -1.649
C -0.518 -1.446 -0.997
O -1.526 -1.122 -1.597
O -0.345 -1.256 0.325
C -1.423 -0.567 0.951
C -0.990 -0.218 2.406
C -0.381 1.064 1.788
C -1.419 0.959 0.701
S -0.844 2.060 -0.598
C -0.093 3.164 0.697
C -0.220 2.525 2.111
N 0.909 2.833 2.914
Cl -1.786 3.145 2.878
H 0.126 -2.020 -4.886
H -0.994 -1.621 -3.674
H 2.526 -3.226 -4.040
H 3.555 -3.208 -1.521
H -2.356 -1.093 0.778
H -0.313 -0.919 2.884
H -1.859 -0.020 3.030
H 0.577 0.774 1.350
H -2.379 1.314 1.076
H 0.965 3.276 0.474
H -0.581 4.134 0.668
H 1.017 3.831 3.036
H 0.823 2.414 3.830

Frequencies (harmonic, cm-1): 26, 34, 47, 79, 90, 120, 145, 171, 221, 228, 254, 287, 300, 309, 334, 372, 383, 393, 411, 447, 492, 511, 524, 532, 563, 599, 607, 680, 693, 706, 735, 752, 761, 790, 828, 843, 868, 869, 892, 898, 929, 948, 966, 1037, 1050, 1055, 1079, 1080, 1137, 1149, 1164, 1178, 1181, 1207, 1220, 1225, 1247, 1252, 1293, 1303, 1328, 1340, 1342, 1357, 1405, 1430, 1478, 1483, 1514, 1538, 1618, 1671, 1681, 1732, 3054, 3076, 3080, 3088, 3138, 3146, 3160, 3259, 3284, 3514, 3549, 3601, 3684
Zero-point energy: 150.2 kcal/mol
Entropy at 298.15 K (vibrations below 60 cm^-1 counted as 60): 543.8 J/(mol K)
Rotational constants (GHz): 0.816, 0.178, 0.173

## Nc1ccoc1C(=O)O[C@H]1C[C@@H]2[C@H]1SC[C@]2(N)Cl, C11H13ClN2O3S

31
Nc1ccoc1C(=O)O[C@H]1C[C@@H]2[C@H]1SC[C@]2(N)Cl C11H13ClN2O3S
N -2.471 2.734 2.682
C -1.267 3.086 2.128
C -0.415 4.169 2.511
C 0.618 4.156 1.630
O 0.498 3.168 0.725
C -0.665 2.507 1.038
C -1.100 1.347 0.308
O -2.117 0.740 0.594
O -0.288 0.998 -0.701
C -0.682 -0.186 -1.378
C 0.395 -0.708 -2.330
C 0.158 -2.132 -1.781
C -0.654 -1.524 -0.602
S 0.385 -1.586 0.878
C 1.865 -2.113 -0.029
C 1.352 -2.890 -1.235
N 0.966 -4.203 -0.874
Cl 2.693 -2.890 -2.514
H -2.569 2.917 3.665
H -2.801 1.827 2.386
H -0.560 4.860 3.322
H 1.487 4.781 1.530
H -1.656 -0.032 -1.842
H 1.376 -0.324 -2.058
H 0.235 -0.557 -3.393
H -0.432 -2.764 -2.444
H -1.624 -1.945 -0.361
H 2.478 -2.739 0.617
H 2.451 -1.257 -0.352
H 1.724 -4.719 -0.450
H 0.620 -4.722 -1.668

Frequencies (harmonic, cm-1): 20, 33, 41, 87, 95, 136, 169, 179, 217, 224, 243, 299, 310, 313, 340, 360, 374, 384, 396, 447, 487, 500, 520, 575, 603, 612, 680, 687, 703, 708, 714, 759, 771, 788, 797, 837, 850, 868, 889, 899, 925, 947, 969, 1023, 1044, 1077, 1081, 1083, 1106, 1120, 1129, 1170, 1179, 1191, 1224, 1236, 1248, 1260, 1266, 1276, 1303, 1340, 1355, 1363, 1384, 1410, 1479, 1498, 1514, 1538, 1618, 1670, 1680, 1726, 3081, 3085, 3090, 3095, 3139, 3141, 3155, 3258, 3284, 3525, 3549, 3617, 3681
Zero-point energy: 150.2 kcal/mol
Entropy at 298.15 K (vibrations below 60 cm^-1 counted as 60): 539.8 J/(mol K)
Rotational constants (GHz): 0.864, 0.174, 0.167

## Nc1ccoc1C(=O)O[C@H]1C[C@@H]2[C@H]1SC[C@@]2(N)Cl, C11H13ClN2O3S

31
Nc1ccoc1C(=O)O[C@H]1C[C@@H]2[C@H]1SC[C@@]2(N)Cl C11H13ClN2O3S
N 4.402 1.296 0.336
C 3.962 0.040 0.001
C 4.715 -1.175 0.002
C 3.874 -2.131 -0.470
O 2.662 -1.633 -0.772
C 2.719 -0.293 -0.477
C 1.575 0.566 -0.622
O 1.608 1.751 -0.337
O 0.480 -0.054 -1.086
C -0.670 0.775 -1.153
C -1.951 -0.017 -1.414
C -2.651 0.798 -0.297
C -1.265 1.317 0.169
S -0.821 0.435 1.683
C -2.203 -0.725 1.566
C -3.314 -0.014 0.799
N -4.272 -0.934 0.293
Cl -4.077 1.214 1.949
H 5.116 1.335 1.041
H 3.657 1.968 0.448
H 5.738 -1.312 0.305
H 4.006 -3.184 -0.644
H -0.494 1.587 -1.857
H -1.831 -1.063 -1.140
H -2.378 0.046 -2.410
H -3.313 1.577 -0.669
H -1.134 2.381 0.338
H -1.920 -1.620 1.013
H -2.520 -1.004 2.568
H -5.013 -0.454 -0.198
H -4.689 -1.475 1.037

Frequencies (harmonic, cm-1): 19, 32, 42, 86, 92, 134, 175, 181, 206, 222, 246, 297, 309, 315, 330, 368, 384, 392, 418, 447, 479, 492, 547, 585, 604, 610, 630, 685, 690, 707, 718, 759, 784, 788, 802, 846, 848, 868, 899, 906, 933, 951, 967, 1021, 1042, 1054, 1079, 1093, 1112, 1132, 1161, 1171, 1180, 1188, 1215, 1235, 1240, 1248, 1270, 1282, 1306, 1340, 1349, 1360, 1370, 1409, 1476, 1496, 1514, 1538, 1618, 1671, 1680, 1726, 3067, 3085, 3092, 3107, 3133, 3141, 3154, 3258, 3284, 3517, 3550, 3604, 3681
Zero-point energy: 150.2 kcal/mol
Entropy at 298.15 K (vibrations below 60 cm^-1 counted as 60): 539.7 J/(mol K)
Rotational constants (GHz): 0.892, 0.174, 0.169

## C=CCOC/C=C/CC(=O)O, C8H12O3

23
C=CCOC/C=C/CC(=O)O C8H12O3
C -1.435 -2.164 0.456
C -2.185 -1.528 -0.444
C -1.611 -0.677 -1.534
O -2.086 0.665 -1.490
C -1.671 1.370 -0.329
C -0.186 1.553 -0.283
C 0.577 1.047 0.683
C 2.064 1.173 0.728
C 2.739 -0.174 0.725
O 2.186 -1.242 0.739
O 4.081 -0.050 0.712
H -1.882 -2.786 1.219
H -0.355 -2.079 0.447
H -3.266 -1.609 -0.415
H -0.519 -0.705 -1.484
H -1.922 -1.046 -2.511
H -2.178 2.332 -0.390
H -2.007 0.858 0.577
H 0.265 2.093 -1.110
H 0.112 0.478 1.481
H 2.443 1.745 -0.120
H 2.400 1.694 1.627
H 4.437 -0.947 0.716

Frequencies (harmonic, cm-1): 33, 41, 50, 86, 114, 117, 203, 209, 302, 325, 361, 403, 445, 498, 517, 560, 632, 659, 666, 810, 897, 918, 934, 947, 970, 975, 999, 1018, 1033, 1089, 1120, 1145, 1163, 1186, 1219, 1282, 1298, 1316, 1319, 1325, 1350, 1383, 1402, 1421, 1459, 1466, 1499, 1502, 1690, 1731, 1814, 3025, 3031, 3047, 3097, 3098, 3099, 3134, 3145, 3158, 3161, 3230, 3772
Zero-point energy: 119.9 kcal/mol
Entropy at 298.15 K (vibrations below 60 cm^-1 counted as 60): 459.5 J/(mol K)
Rotational constants (GHz): 1.744, 0.579, 0.476